# Computed isomers (gas phase, 298.15 K)

## C9H19NO3S2Si (±0.3 kcal/mol)

| isomer | enthalpy above the lowest of these (kcal/mol) |
| --- | --- |
| C[Si](C)(C)NS(=O)(=O)[C@@]12CCO[C@H]1CCS2 | 14.0 |
| C[Si](C)(C)NS(=O)(=O)[C@@]12CCO[C@@H]1CCS2 | 0.0 |

## C13H11NO2 (±0.7 kcal/mol)

| isomer | enthalpy above the lowest of these (kcal/mol) |
| --- | --- |
| O=C1N[C@@H](c2ccccc2)[C@H]1c1ccco1 | 2.8 |
| C=CC(=O)CCC(=O)c1ccc(C#N)cc1 | 1.6 |
| C=C(C)C(=O)CC(=O)c1ccc(C#N)cc1 | 0.0 |
| C#C[C@@H]1C(=O)NC(=O)[C@H]1c1ccc(C)cc1 | 0.0 |